Electron affinities of radicals (calculated, isolated molecules, 298.15 K, from a machine-learned potential, ±0.5 kcal/mol):

| radical | anion | electron affinity (kcal/mol) |
| --- | --- | --- |
| C=CCC(=N[O])C(C)(C)C | C=CCC(=N[O-])C(C)(C)C | 37.3 |